Geometry, computed (isolated molecules, Å, at the energy minimum):

**C(=C(\c1ccccc1)C1CC1)/C1CCC1, C15H18**

Rotational constants (GHz): 1.079, 0.340, 0.282

33
C(=C(\c1ccccc1)C1CC1)/C1CCC1 C15H18
H 3.150 -0.603 -1.680
C -0.389 2.598 -1.017
H 0.025 2.927 -0.075
C 2.507 -2.747 -2.095
H -2.736 1.562 0.345
C 0.334 -0.887 -0.097
C -1.166 0.547 3.714
H -2.881 1.474 4.621
H 0.447 -1.517 0.781
C 0.482 1.749 -1.897
H -1.530 0.874 -1.762
C -2.295 1.268 1.287
H 3.208 -3.546 -1.866
H 2.941 -1.645 -0.257
H -1.067 3.295 -1.485
H 0.438 -0.268 2.556
C -2.942 1.582 2.475
H -0.711 0.278 4.657
H 0.304 -3.279 -2.292
H -3.884 2.113 2.448
H 0.393 1.863 -2.967
C -0.419 0.222 0.009
H 2.542 -2.538 -3.164
C -0.669 1.127 -1.155
C 1.052 -2.892 -1.603
C -1.081 0.573 1.289
C -2.382 1.222 3.695
C 1.044 -1.370 -1.308
C -0.522 0.230 2.525
H 1.476 1.519 -1.542
H 0.727 -0.826 -2.196
C 2.595 -1.445 -1.272
H 1.010 -3.459 -0.672

**C(=C(/c1ccccc1)C1CC1)/c1ccccc1, C17H16**

Rotational constants (GHz): 0.709, 0.357, 0.267

33
C(=C(/c1ccccc1)C1CC1)/c1ccccc1 C17H16
C 2.317 -1.468 -2.431
C -2.011 0.051 0.864
C 1.865 0.423 2.200
H 0.789 -2.579 0.026
H -1.342 -0.749 1.144
C 0.367 -0.193 -1.210
H 1.209 1.640 0.554
H 2.460 -1.983 -3.368
H 1.733 -2.960 2.275
H -1.162 0.515 -2.416
C -2.799 1.670 -0.724
H -2.726 2.143 -1.695
H 2.412 -1.036 3.678
C 2.697 -0.022 -2.349
C 1.105 -1.739 0.629
C 1.338 0.635 0.931
H 2.155 1.267 2.809
H -3.081 -0.036 2.713
C -0.871 0.303 -1.391
C 1.238 -0.414 -2.393
H -4.468 2.866 -0.113
H -4.652 1.782 2.110
H 0.738 -0.234 -3.336
C 1.629 -1.952 1.900
C -3.783 2.078 0.167
H 3.077 0.332 -1.402
C 2.009 -0.872 2.689
H 2.472 -2.069 -1.548
C -3.000 0.453 1.752
C -3.886 1.471 1.414
H 3.109 0.457 -3.223
C 0.947 -0.442 0.135
C -1.885 0.663 -0.390

**C(=C(\c1ccccc1)C1CC1)/c1ccccc1, C17H16**

Rotational constants (GHz): 1.074, 0.254, 0.220

33
C(=C(\c1ccccc1)C1CC1)/c1ccccc1 C17H16
C -0.455 0.334 -4.036
C -0.253 -0.510 1.873
H 2.141 -1.760 -2.110
H -2.086 0.498 2.361
H -0.544 3.030 -1.168
C -1.338 -0.595 4.042
C -0.249 -0.040 0.466
C -0.834 1.311 0.214
C 0.767 -1.317 2.386
H 0.690 -1.776 -0.187
H 1.538 -2.377 4.079
C 1.556 -0.978 -4.018
H 2.391 -1.427 -4.539
H -2.161 -0.309 4.681
C -0.589 0.158 -2.665
H 0.723 -0.081 -5.784
C -0.285 2.486 0.977
C 0.268 -0.827 -0.499
C 0.732 -1.763 3.701
H -1.440 0.581 -2.154
H -1.199 0.905 -4.575
H 1.608 -1.577 1.758
C -0.027 2.360 -0.497
H -0.350 -1.754 5.558
C 0.354 -0.582 -1.944
H -1.902 1.335 0.032
H 0.538 2.288 1.648
C 1.415 -1.164 -2.649
C -0.324 -1.409 4.534
C -1.296 -0.142 2.729
C 0.621 -0.223 -4.717
H -0.977 3.243 1.314
H 0.967 2.079 -0.811

**C(=C(/c1ccncc1)C1CC1)/[C@H]1CO1, C12H13NO**

Rotational constants (GHz): 0.774, 0.596, 0.362

27
C(=C(/c1ccncc1)C1CC1)/[C@H]1CO1 C12H13NO
H 2.881 -2.338 0.676
C 0.537 0.087 -0.134
C -0.787 -2.045 -0.189
H 1.915 -1.287 1.816
C 0.462 1.346 0.325
C 3.102 -0.145 0.339
C -0.786 2.072 0.627
O -1.018 3.266 -0.150
C -0.661 -0.696 -0.523
H 1.945 -1.117 -1.257
C 2.428 -1.378 0.869
H -2.028 -3.789 -0.342
H -1.582 3.731 1.845
H -3.569 -0.499 -2.247
H -0.021 -2.545 0.386
H -1.677 1.476 0.775
C -2.770 -0.922 -1.652
H 3.068 0.740 0.955
H -1.630 0.895 -1.612
C -0.746 3.398 1.244
C 1.834 -0.623 -0.300
H 4.013 -0.269 -0.224
C -1.685 -0.135 -1.288
H 1.379 1.893 0.502
H 0.216 3.837 1.481
C -1.914 -2.744 -0.601
N -2.904 -2.209 -1.321